## Proton affinities, calculated (isolated molecules, 298.15 K, machine-learned potential, ±2 kJ/mol)

### O=[N+]([O-])C1CC(c2ccccc2)CO1

ion formed: atom; proton affinity (kJ/mol)
O=[N+]([O-])C1CC(c2ccccc2)C[OH+]1: O; 783

### O=[N+]([O-])C1COC(Br)C1

O=[N+]([O-])C1C[OH+]C(Br)C1: O; 760

### O=[N+]([O-])C1COC(C2CC2)C1

O=[N+]([O-])C1C[OH+]C(C2CC2)C1: O; 827

### O=[N+]([O-])C1COC(CO)C1

O=[N+]([O-])C1COC(C[OH2+])C1: O; 840
O=[N+]([O-])C1C[OH+]C(CO)C1: O; 813

### O=[N+]([O-])C1COC(Cc2ccccc2)C1

O=[N+]([O-])C1C[OH+]C(Cc2ccccc2)C1: O; 834

### O=[N+]([O-])C1COC(Cl)C1

O=[N+]([O-])C1C[OH+]C(Cl)C1: O; 760

### O=[N+]([O-])C1COC(O)C1

O=[N+]([O-])C1COC([OH2+])C1: O; 819

### O=[N+]([O-])C1COC(c2ccccc2)C1

O=[N+]([O-])C1C[OH+]C(c2ccccc2)C1: O; 827

### O=[N+]([O-])NC1CC(S)CO1

O=[N+]([O-])[NH2+]C1CC(S)CO1: N; 819
O=[N+]([O-])NC1CC(S)C[OH+]1: O; 799
O=[N+]([O-])NC1CC([SH2+])CO1: S; 774

### O=[N+]([O-])NC1CCCO1

O=[N+]([O-])NC1CCC[OH+]1: O; 811
O=[N+]([O-])[NH2+]C1CCCO1: N; 797

### O=[N+]([O-])OC1CC(C2CC2)CO1

O=[N+]([O-])OC1CC(C2CC2)C[OH+]1: O; 795

### O=[N+]([O-])OC1CC(CO)CO1

O=[N+]([O-])OC1CC(CO)C[OH+]1: O; 834